# Electron affinities of radicals, computed (isolated molecules, 298.15 K, ±2 kJ/mol)

radical,anion,electron affinity (kJ/mol)
C#CCOOC([CH2])=O,C#CCOOC([CH2-])=O,212
[CH2]C(=O)OOCOC(C)=O,[CH2-]C(=O)OOCOC(C)=O,218
[CH2]C(=O)OOCC(F)(F)F,[CH2-]C(=O)OOCC(F)(F)F,230
[CH2]C(=O)OOCCO,[CH2-]C(=O)OOCCO,233
[CH2]C(=O)OCOOC(C)=O,[CH2-]C(=O)OCOOC(C)=O,235
[CH2]C(=O)OOCCC#N,[CH2-]C(=O)OOCCC#N,238
CC(=O)OOC[CH]C(=O)O,CC(=O)OOC[CH-]C(=O)O,240
CC(=O)OOCC[O],CC(=O)OOCC[O-],250
[CH2]C(=O)OOCB(O)O,[CH2-]C(=O)OOCB(O)O,255
[CH2]C(=O)OOCC(N)=O,[CH2-]C(=O)OOCC(N)=O,256
[CH2]C(=O)OOCCC(=O)O,[CH2-]C(=O)OOCCC(=O)O,290
CC(=O)OOCB([O])O,CC(=O)OOCB([O-])O,335
CC(=O)OOCC([NH])=O,CC(=O)OOCC([NH-])=O,336
[C]#CCOOC(C)=O,[C-]#CCOOC(C)=O,347
CC(=O)OOCCC([O])=O,CC(=O)OOCCC(=O)[O-],377